Tautomeric equilibria, calculated (gas phase, 298.15 K, ±1.5 to 4 kJ/mol)

| tautomer A | tautomer B | ΔH (A to B) (kJ/mol) | ΔG (A to B) (kJ/mol) | B at equilibrium (%) |
| --- | --- | --- | --- | --- |
| C=C(O)C1CNCCCC(OC(O)=C2N=NN=N2)C1N | CC(=O)C1CNCCCC(OC(=O)c2nnn[nH]2)C1N | -167 | -170 | >99 |
| CC(O)=C1CNCCCC(OC(O)=C2N=NN=N2)C1N | CC(=O)C1CNCCCC(OC(=O)c2nnn[nH]2)C1N | -135 | -136 | >99 |
| COC=C(O)C(C)=O | COCC(=O)C(C)=O | 6 | 3 | 25 |
| C=C(O)C(O)=COC | COCC(=O)C(C)=O | -53 | -55 | >99 |
| C=C(O)C(=O)COC | COCC(=O)C(C)=O | -20 | -24 | >99 |
| C=C(O)CC(O)=NCCO | CC(=O)CC(=O)NCCO | -100 | -104 | >99 |
| CC(O)=CC(=O)NCCO | CC(=O)CC(=O)NCCO | 1 | 0 | 54 |
| C=C(O)C=C(O)NCCO | CC(=O)CC(=O)NCCO | -126 | -128 | >99 |
| CC#CCC(C)=NO | CC#CCC(C)N=O | 71 | 69 | <1 |
| OCC(O)=C(O)OCS | O=C(OCS)C(O)CO | -100 | -99 | >99 |
| OC=C(O)C(O)OCS | O=C(OCS)C(O)CO | -87 | -87 | >99 |
| O=C(CO)C(O)OCS | O=C(OCS)C(O)CO | -61 | -62 | >99 |
| O=CC(O)C(O)OCS | O=C(OCS)C(O)CO | -66 | -66 | >99 |
| CN(C=CO)C(O)=C=[N+]([O-])O | CN(CC=O)C(=O)C[N+](=O)[O-] | -243 | -245 | >99 |
| CN(CC=O)C(=O)C=[N+]([O-])O | CN(CC=O)C(=O)C[N+](=O)[O-] | -14 | -19 | >99 |
| CN(C=CO)C(O)=C[N+](=O)[O-] | CN(CC=O)C(=O)C[N+](=O)[O-] | -47 | -52 | >99 |
| CN(CC=O)C(O)=C=[N+]([O-])O | CN(CC=O)C(=O)C[N+](=O)[O-] | -236 | -238 | >99 |
| C=C(O)Oc1c(CN)cccc1C(N)=O | CC(=O)Oc1c(CN)cccc1C(N)=O | -93 | -99 | >99 |
| C=C(O)Oc1c(CN)cccc1C(=N)O | CC(=O)Oc1c(CN)cccc1C(N)=O | -158 | -157 | >99 |
| CC(=O)Oc1c(CN)cccc1C(=N)O | CC(=O)Oc1c(CN)cccc1C(N)=O | -51 | -51 | >99 |
| C#CCC(=CC=O)NC | C#CCC(CC=O)=NC | 38 | 34 | <1 |
| C#CCC(C=CO)=NC | C#CCC(CC=O)=NC | -20 | -22 | >99 |